**Computed electron affinities of radicals (gas phase, 298.15 K, ±0.5 kcal/mol)**

radical: anion, electron affinity (kcal/mol)
- [NH]C1CCC(C=O)CC1: [NH-]C1CCC(C=O)CC1, 26.9
- N#C[C]1CCC(F)CC1: N#C[C-]1CCC(F)CC1, 34.8
- NC1CC[C](C=O)CC1: NC1CC[C-](C=O)CC1, 39.0